Conformers of CCOc1cccc2c1C[C@H](S(C)(=O)=O)N2 (calculated, isolated molecules, atoms numbered as in the SMILES, hydrogens last, from a machine-learned potential, ±0.004 eV)

conformer: shape | relative energy (eV)
1: C1-C2-O3-C4 180°; C2-O3-C4-C5 0°; C10-C11-S12-C13 -50° | 0.000
2: C1-C2-O3-C4 79°; C2-O3-C4-C5 4°; C10-C11-S12-C13 -50° | 0.047
3: C1-C2-O3-C4 -79°; C2-O3-C4-C5 -4°; C10-C11-S12-C13 -50° | 0.047